## Calculated geometry (isolated molecules, Å, at the energy minimum)

32
C11H16N2O2S
C -2.63 1.74 2.05
C 0.19 1.87 -1.65
C 2.04 -2.00 0.97
C 0.22 1.07 -0.35
H 2.07 -2.42 1.97
C -1.37 1.70 1.47
H -0.14 2.88 -1.45
O -2.25 -0.40 -1.38
H 2.09 -2.80 0.24
H -0.55 2.24 1.93
C 3.22 -1.05 0.75
C -2.27 0.34 -0.25
N 0.38 -0.95 -1.68
H 4.14 -1.57 0.52
N -3.69 1.12 1.53
C 0.79 -1.16 0.76
H -0.12 -1.77 0.69
C -1.15 1.00 0.28
C -3.49 0.44 0.41
H 0.06 -2.81 -1.83
S 2.76 -0.03 -0.67
H -0.49 1.44 -2.38
O 0.87 -2.29 -1.81
H -4.35 -0.07 -0.02
C 0.95 -0.30 -0.49
H -1.32 -0.65 -1.60
H 0.77 -0.49 -2.50
H -2.79 2.29 2.97
H 0.65 -0.49 1.61
H 0.85 1.62 0.36
H 1.19 1.92 -2.10
H 3.38 -0.41 1.62

Structure: C[C@@H](c1ccncc1O)[C@]1(NO)CCCS1

29
C14H12BrNO
O -1.92 2.13 1.53
H 1.34 0.65 3.19
C 0.55 -0.76 -1.93
H -1.93 2.27 5.26
H -1.13 0.63 -0.30
H 1.47 -2.70 -1.72
C 2.13 -0.37 1.49
C -2.21 2.03 4.24
H 0.01 -1.77 -5.64
C -1.11 1.48 2.16
C 1.16 0.35 2.17
H 3.06 -0.63 1.98
H 2.71 -1.27 -0.37
C 1.94 -0.73 0.16
C -0.28 -0.25 -4.14
Br -3.76 0.82 4.42
H -2.58 2.88 3.69
H -0.42 1.07 -2.46
C -0.21 0.35 0.18
C 0.76 -0.38 -0.51
C -0.09 0.11 -2.81
C 0.16 -1.49 -4.60
C -0.02 0.70 1.51
C 0.99 -2.00 -2.40
H -0.77 0.44 -4.81
N -1.13 1.45 3.54
H 1.13 -3.33 -4.08
H -0.63 0.70 3.99
C 0.80 -2.36 -3.73

Structure: O=C(NCBr)c1cccc(-c2ccccc2)c1

34
C12H18O3Si
H 2.84 -1.42 0.73
C -0.77 0.83 -1.23
H 3.85 -0.10 0.13
C -2.17 -1.32 -0.21
O -1.15 -2.81 1.79
H -0.23 1.67 -1.64
H 0.29 -4.12 2.51
H -1.77 3.06 -2.54
H 0.76 2.08 2.25
C 2.88 -0.58 0.04
H 2.49 1.78 2.36
C -0.62 -3.63 2.84
H -0.40 -3.02 3.71
H -0.99 2.00 -3.73
C -0.35 -1.81 1.40
H -3.70 -0.81 -1.64
C 1.53 1.31 2.14
H -1.40 -4.35 3.06
H 1.35 0.52 2.86
O -2.63 1.19 -2.75
C -2.73 -0.58 -1.23
H 2.04 1.92 -1.75
C 1.97 2.16 -0.68
C -0.18 0.09 -0.20
H -2.59 2.70 -4.07
H 1.27 2.99 -0.57
C -0.91 -0.99 0.31
H 2.95 2.53 -0.37
C -1.94 2.30 -3.30
Si 1.54 0.67 0.38
H -2.71 -2.16 0.20
O 0.73 -1.62 1.91
C -2.02 0.51 -1.75
H 2.79 -0.96 -0.98

Structure: COC(=O)c1ccc(OC)cc1[Si](C)(C)C